Reaction thermochemistry (computed, isolated molecules, 298.15 K, ±4 kJ/mol)

reaction: reaction enthalpy (kJ/mol)
- COC(=O)CNC(=O)c1cccc(C(C)=O)c1 + CO -> COC(=O)CNC(=O)c1cccc(C(C)(O)OC)c1: -25
- COC(=O)CNC(=O)c1cccc(C(C)=O)c1 + O[N+](=O)[O-] -> COC(=O)CNC(=O)c1ccc([N+](=O)[O-])c(C(C)=O)c1 + O: -97
- COC(=O)CNC(=O)c1cccc(C(C)C)c1 + ClCl -> COC(=O)CNC(=O)c1ccc(Cl)c(C(C)C)c1 + Cl: -121
- COC(=O)CNC(=O)c1cccc(C(C)C)c1 + C -> CNC(=O)c1cccc(C(C)C)c1 + COC(C)=O: 17
- COC(=O)CNC(=O)c1cccc(C(F)(F)F)c1 + C -> COC(=O)CNC(=O)c1cccc(C)c1 + FC(F)F: 20
- COC(=O)CNC(=O)c1cccc(C(F)(F)F)c1 + O -> CO + O=C(O)CNC(=O)c1cccc(C(F)(F)F)c1: 22
- COC(=O)CNC(=O)c1cccc(C(N)=O)c1 + ClCl -> COC(=O)C(Cl)NC(=O)c1cccc(C(N)=O)c1 + Cl: -112
- COC(=O)CNC(=O)c1cccc(C(N)=O)c1 + C -> CNC(=O)c1cccc(C(N)=O)c1 + COC(C)=O: 17
- COC(=O)CNC(=O)c1cccc(Cl)c1 + ClCl -> COC(=O)CNC(=O)c1ccc(Cl)c(Cl)c1 + Cl: -114
- COC(=O)CNC(=O)c1cccc(Cl)c1 + O[N+](=O)[O-] -> COC(=O)CNC(=O)c1cc(Cl)cc([N+](=O)[O-])c1 + O: -117
- COC(=O)CNC(=O)c1cccc(F)c1 + ClCl -> COC(=O)CNC(=O)c1cc(F)ccc1Cl + Cl: -108
- COC(=O)CNC(=O)c1cccc(F)c1 + O[N+](=O)[O-] -> COC(=O)CNC(=O)c1ccc([N+](=O)[O-])c(F)c1 + O: -94
- COC(=O)CNC(=O)c1cccc(N)c1 + O[N+](=O)[O-] -> COC(=O)CNC(=O)c1cc(N)cc([N+](=O)[O-])c1 + O: -128
- COC(=O)CNC(=O)c1cccc(N)c1 + O[N+](=O)[O-] -> COC(=O)CNC(=O)c1cccc(N)c1[N+](=O)[O-] + O: -110
- COC(=O)CNC(=O)c1cccc(NC(C)=O)c1 + ClCl -> COC(=O)CNC(=O)c1cccc(NC(C)=O)c1Cl + Cl: -109
- COC(=O)CNC(=O)c1cccc(NC(C)=O)c1 + O -> CC(=O)O + COC(=O)CNC(=O)c1cccc(N)c1: 6